## Reaction enthalpies from bond strengths, calculated (isolated molecules, 298.15 K, bond dissociation enthalpies in kJ/mol, from a machine-learned potential, ±2 kJ/mol)

CC(=O)Nc1cc(S(C)(=O)=O)no1 + hydrogen fluoride (F) → CS(=O)(=O)c1cc(F)on1 + acetamide (CC(N)=O); broken C-N in CC(=O)Nc1cc(S(C)(=O)=O)no1 495.7, F-H in hydrogen fluoride (F) 570.3; formed C-F in CS(=O)(=O)c1cc(F)on1 540.9, N-H in acetamide (CC(N)=O) 466.9; ΔH 1066.0 - 1007.8 = 58.2 kJ/mol

CC(=O)Oc1cc(C(=O)O)on1 + chloromethane (CCl) → acetic acid (CC(=O)O) + CC(=O)Oc1cc(Cl)on1; broken C-C in CC(=O)Oc1cc(C(=O)O)on1 452.7, C-Cl in chloromethane (CCl) 349.7; formed C-C in acetic acid (CC(=O)O) 392.3, C-Cl in CC(=O)Oc1cc(Cl)on1 416.1; ΔH 802.4 - 808.4 = -6.0 kJ/mol

CC(=O)Oc1cc(C(C)C)on1 + hydrogen chloride (Cl) → CC(=O)Oc1cc(C(C)CCl)on1 + hydrogen ([H][H]); broken C-H in CC(=O)Oc1cc(C(C)C)on1 429.6, Cl-H in hydrogen chloride (Cl) 431.1; formed C-Cl in CC(=O)Oc1cc(C(C)CCl)on1 356.3, H-H in hydrogen ([H][H]) 435.4; ΔH 860.7 - 791.7 = 69.0 kJ/mol

CC(=O)Oc1cc(C=O)no1 + hydrogen bromide (Br) → bromomethane (CBr) + O=COc1cc(C=O)no1; broken C-C in CC(=O)Oc1cc(C=O)no1 406.2, Br-H in hydrogen bromide (Br) 364.7; formed C-Br in bromomethane (CBr) 293.5, C-H in O=COc1cc(C=O)no1 420.6; ΔH 770.9 - 714.1 = 56.8 kJ/mol